Distorted molecules: calculated positions (Å), relaxed positions (Å), forces (eV/Å, ±0.009) and work on the way back, half of force times distance (eV); atoms in the order of the SMILES, hydrogens last

C=CC/C=N/CN

Positions:
C1 2.063 2.512 0.038
C2 1.177 1.707 -0.489
C3 -0.232 1.480 0.027
C4 -0.436 0.054 0.444
N5 -1.200 -0.724 -0.112
C6 -1.267 -2.068 0.408
N7 -0.939 -3.058 -0.615
H8 1.816 3.114 0.932
H9 3.023 2.648 -0.372
H10 1.453 1.177 -1.393
H11 -0.405 2.169 0.866
H12 -0.928 1.647 -0.758
H13 0.275 -0.206 1.311
H14 -0.539 -2.233 1.221
H15 -2.224 -2.258 0.806
H16 -0.043 -2.909 -1.042
H17 -1.632 -2.966 -1.336

Relaxed positions:
C1 2.072 2.524 0.059
C2 1.175 1.719 -0.509
C3 -0.211 1.491 0.019
C4 -0.382 0.069 0.466
N5 -1.194 -0.723 -0.100
C6 -1.241 -2.092 0.409
N7 -0.988 -3.083 -0.609
H8 1.833 3.087 0.952
H9 3.062 2.645 -0.356
H10 1.444 1.167 -1.403
H11 -0.387 2.158 0.865
H12 -0.957 1.694 -0.748
H13 0.253 -0.258 1.299
H14 -0.522 -2.237 1.223
H15 -2.243 -2.256 0.805
H16 -0.068 -2.941 -1.005
H17 -1.648 -2.967 -1.367

Forces:
C1 -0.334 1.261 1.768
C2 -1.145 -0.892 -0.645
C3 0.895 0.037 0.182
C4 3.286 2.199 2.568
N5 -2.039 -1.489 -1.036
C6 2.370 -0.740 -0.453
N7 -0.966 -0.075 0.542
H8 0.201 -0.418 -0.527
H9 0.936 0.082 -0.444
H10 -0.108 -0.184 0.003
H11 -0.100 -0.289 -0.202
H12 -0.706 0.501 -0.677
H13 -1.035 -0.210 -0.860
H14 -0.172 0.284 -0.052
H15 -1.254 -0.226 0.190
H16 0.280 0.305 0.083
H17 -0.108 -0.145 -0.439

Work:
C1 0.025
C2 0.002
C3 0.009
C4 0.133
N5 -0.013
C6 0.039
N7 0.026
H8 0.002
H9 0.015
H10 0.001
H11 0.001
H12 0.019
H13 0.022
H14 -0.002
H15 0.012
H16 -0.007
H17 0.008

Sum of the work: 0.292 eV. Energy above the relaxed shape: 0.290 eV

C=CCC(=O)OC(=O)CC(=C)C

Positions:
C1 0.531 -2.062 -0.558
C2 0.631 -1.286 -1.639
C3 1.665 -0.403 -1.906
C4 1.379 0.976 -1.982
O5 1.594 1.873 -2.751
O6 0.578 1.514 -0.715
C7 1.014 1.127 0.381
O8 1.965 0.618 0.647
C9 -0.215 1.519 1.500
C10 -1.232 0.430 1.463
C11 -1.173 -0.506 2.410
C12 -2.135 0.317 0.257
H13 1.253 -2.175 0.170
H14 -0.359 -2.608 -0.293
H15 -0.321 -1.348 -2.296
H16 2.230 -0.764 -2.886
H17 2.587 -0.580 -1.295
H18 -0.596 2.443 1.150
H19 0.369 1.465 2.405
H20 -1.946 -1.299 2.447
H21 -0.423 -0.422 3.199
H22 -1.774 0.342 -0.639
H23 -2.925 -0.540 0.441
H24 -2.651 1.113 0.327

Relaxed positions:
C1 0.515 -2.090 -0.547
C2 0.565 -1.315 -1.627
C3 1.725 -0.421 -1.958
C4 1.356 1.042 -1.925
O5 1.578 1.835 -2.783
O6 0.586 1.461 -0.829
C7 0.962 1.129 0.441
O8 2.032 0.662 0.714
C9 -0.126 1.458 1.430
C10 -1.181 0.376 1.465
C11 -1.172 -0.539 2.435
C12 -2.210 0.391 0.376
H13 1.328 -2.109 0.168
H14 -0.342 -2.717 -0.347
H15 -0.268 -1.304 -2.321
H16 2.096 -0.607 -2.963
H17 2.535 -0.579 -1.247
H18 -0.574 2.412 1.149
H19 0.350 1.552 2.402
H20 -1.917 -1.321 2.471
H21 -0.422 -0.526 3.214
H22 -1.740 0.321 -0.604
H23 -2.908 -0.436 0.490
H24 -2.771 1.327 0.395

Forces:
C1 -1.189 0.002 -0.666
C2 -5.368 -2.825 0.739
C3 6.172 -1.959 -3.280
C4 -0.863 5.821 0.278
O5 -0.166 -2.293 0.884
O6 -0.531 0.205 -6.699
C7 -9.423 3.860 3.980
O8 8.833 -4.638 2.523
C9 2.511 -1.905 -1.803
C10 1.084 -0.966 -0.787
C11 -0.810 -0.495 0.464
C12 -1.147 -5.847 6.235
H13 1.778 0.231 1.245
H14 -0.284 -0.192 -0.564
H15 1.862 0.581 0.765
H16 -1.501 1.234 1.039
H17 -1.132 0.506 0.431
H18 -0.239 1.090 0.246
H19 -0.365 0.678 0.528
H20 0.871 0.347 -0.009
H21 -0.488 -0.142 -0.047
H22 2.804 -0.546 -5.062
H23 1.797 1.390 -0.649
H24 -4.207 5.862 0.208

Work:
C1 0.006
C2 0.223
C3 0.288
C4 0.210
O5 0.031
O6 0.374
C7 0.368
O8 0.278
C9 0.233
C10 0.053
C11 0.014
C12 0.198
H13 0.073
H14 0.023
H15 0.053
H16 0.157
H17 0.040
H18 -0.020
H19 0.032
H20 0.009
H21 0.007
H22 -0.035
H23 0.072
H24 0.887

Sum of the work: 3.573 eV. Energy above the relaxed shape: 3.558 eV

C=C[C@H](S/C=C/OC(F)(F)F)c1ccccc1

Positions:
C1 0.014 0.028 2.852
C2 0.339 -0.709 1.791
C3 0.484 -0.146 0.414
S4 -0.889 -0.725 -0.664
C5 -2.257 -0.058 0.199
C6 -3.090 0.766 -0.428
O7 -4.182 1.074 0.271
C8 -4.924 2.171 -0.398
F9 -5.980 2.452 0.334
F10 -4.183 3.273 -0.526
F11 -5.328 1.830 -1.623
C12 1.769 -0.549 -0.264
C13 2.660 0.428 -0.702
C14 3.855 0.072 -1.317
C15 4.168 -1.268 -1.504
C16 3.280 -2.251 -1.078
C17 2.086 -1.894 -0.462
H18 -0.087 -0.414 3.832
H19 -0.151 1.094 2.764
H20 0.495 -1.777 1.893
H21 0.421 0.941 0.452
H22 -2.450 -0.373 1.216
H23 -2.944 1.123 -1.438
H24 2.416 1.473 -0.558
H25 4.538 0.841 -1.648
H26 5.097 -1.547 -1.981
H27 3.516 -3.295 -1.226
H28 1.395 -2.663 -0.143

Relaxed positions:
C1 0.014 0.028 2.852
C2 0.339 -0.709 1.791
C3 0.484 -0.146 0.414
S4 -0.889 -0.725 -0.664
C5 -2.257 -0.058 0.199
C6 -3.090 0.766 -0.428
O7 -4.250 1.174 0.210
C8 -4.924 2.171 -0.398
F9 -5.980 2.452 0.334
F10 -4.183 3.273 -0.526
F11 -5.328 1.830 -1.623
C12 1.769 -0.549 -0.264
C13 2.660 0.428 -0.702
C14 3.855 0.072 -1.317
C15 4.168 -1.268 -1.504
C16 3.280 -2.251 -1.078
C17 2.086 -1.894 -0.462
H18 -0.087 -0.414 3.832
H19 -0.151 1.094 2.764
H20 0.495 -1.777 1.893
H21 0.421 0.941 0.452
H22 -2.450 -0.373 1.216
H23 -2.944 1.123 -1.438
H24 2.416 1.473 -0.558
H25 4.538 0.841 -1.648
H26 5.097 -1.547 -1.981
H27 3.516 -3.295 -1.226
H28 1.395 -2.663 -0.143

Forces:
C1 -0.005 -0.001 0.020
C2 0.005 0.012 -0.008
C3 0.036 -0.048 -0.072
S4 0.040 -0.035 0.059
C5 0.762 -0.240 -0.416
C6 1.622 -1.101 0.013
O7 -3.709 3.771 -1.442
C8 0.637 -1.233 0.983
F9 0.477 -0.352 -0.043
F10 -0.030 -0.675 0.245
F11 0.332 -0.210 0.606
C12 -0.007 0.015 0.026
C13 0.005 -0.024 0.002
C14 -0.022 0.006 0.006
C15 0.043 -0.009 -0.021
C16 -0.014 -0.029 0.010
C17 0.009 0.023 0.001
H18 -0.002 0.001 -0.001
H19 0.003 0.000 -0.002
H20 0.000 0.001 -0.002
H21 -0.004 0.018 0.012
H22 -0.028 0.005 -0.011
H23 -0.140 0.074 0.031
H24 -0.002 0.010 0.007
H25 0.012 0.008 -0.005
H26 -0.011 0.001 0.003
H27 -0.004 0.018 -0.003
H28 -0.004 -0.002 0.003

Work:
C1 0.000
C2 0.000
C3 0.000
S4 0.000
C5 0.000
C6 0.000
O7 0.359
C8 0.000
F9 0.000
F10 0.000
F11 0.000
C12 0.000
C13 0.000
C14 0.000
C15 0.000
C16 0.000
C17 0.000
H18 0.000
H19 0.000
H20 0.000
H21 0.000
H22 0.000
H23 0.000
H24 0.000
H25 0.000
H26 0.000
H27 0.000
H28 0.000

Sum of the work: 0.359 eV. Energy above the relaxed shape: 0.392 eV

CC[C@](N)(O)CC#N

Positions:
C1 -1.348 1.416 -0.167
C2 0.073 1.070 -0.457
C3 0.363 -0.464 -0.440
N4 1.733 -0.797 -0.708
O5 -0.599 -1.159 -1.352
C6 -0.273 -1.137 0.913
C7 0.451 -0.443 2.082
N8 1.074 0.031 2.964
H9 -1.520 2.606 -0.415
H10 -2.116 0.930 -0.814
H11 -1.559 1.323 0.848
H12 0.717 1.511 0.155
H13 0.356 1.303 -1.513
H14 2.234 -0.178 -0.235
H15 1.861 -1.771 -0.552
H16 -0.186 -1.061 -2.239
H17 -1.285 -0.889 1.050
H18 -0.027 -2.184 0.925

Relaxed positions:
C1 -1.367 1.470 -0.209
C2 0.058 1.019 -0.487
C3 0.259 -0.493 -0.417
N4 1.644 -0.779 -0.723
O5 -0.544 -1.169 -1.365
C6 -0.216 -1.086 0.922
C7 0.488 -0.486 2.050
N8 1.076 0.015 2.910
H9 -1.475 2.531 -0.423
H10 -2.074 0.922 -0.831
H11 -1.639 1.322 0.836
H12 0.747 1.497 0.213
H13 0.364 1.322 -1.490
H14 2.269 -0.218 -0.160
H15 1.856 -1.754 -0.556
H16 -0.128 -1.018 -2.219
H17 -1.288 -0.935 1.040
H18 -0.032 -2.159 0.909

Forces:
C1 -1.160 3.528 -2.659
C2 -1.298 -3.490 -4.340
C3 -3.606 -1.404 1.022
N4 -4.581 -1.830 -2.797
O5 2.313 0.980 -0.600
C6 3.681 2.495 0.606
C7 0.628 -0.396 0.721
N8 -1.276 -0.767 -1.811
H9 0.532 -2.804 0.695
H10 0.865 0.001 0.658
H11 -0.617 -0.297 1.710
H12 2.697 2.123 2.694
H13 -0.252 0.325 0.767
H14 3.410 2.537 2.521
H15 0.729 -0.394 0.394
H16 -0.517 -0.147 0.680
H17 -1.323 -0.137 -0.310
H18 -0.224 -0.322 0.050

Work:
C1 0.162
C2 0.164
C3 0.220
N4 0.208
O5 0.063
C6 0.171
C7 0.009
N8 0.054
H9 0.114
H10 0.013
H11 0.015
H12 0.104
H13 0.011
H14 0.103
H15 -0.006
H16 -0.011
H17 0.007
H18 -0.004

Sum of the work: 1.395 eV. Energy above the relaxed shape: 1.437 eV

O=[N+]([O-])/C=C\C=C\c1ccc(Cl)cc1

Positions:
O1 -3.560 -0.633 -1.379
N2 -3.614 -1.804 -1.396
O3 -4.895 -2.206 -1.957
C4 -2.631 -2.685 -1.204
C5 -1.212 -2.252 -1.098
C6 -0.883 -1.026 -0.336
C7 0.329 -0.798 0.045
C8 1.071 0.321 0.303
C9 2.354 0.433 0.797
C10 2.923 1.489 1.227
C11 2.418 2.865 1.383
Cl12 3.107 4.227 1.862
C13 0.822 2.841 0.871
C14 0.324 1.695 0.325
H15 -2.723 -3.831 -1.613
H16 -0.475 -3.159 -0.789
H17 -1.511 -0.185 -0.503
H18 1.089 -1.707 0.135
H19 3.029 -0.451 0.760
H20 3.903 1.485 1.663
H21 0.643 3.926 0.921
H22 -0.724 1.767 0.097

Relaxed positions:
O1 -3.559 -0.588 -1.323
N2 -3.663 -1.791 -1.531
O3 -4.686 -2.343 -1.922
C4 -2.529 -2.661 -1.316
C5 -1.329 -2.276 -0.853
C6 -0.849 -0.973 -0.465
C7 0.415 -0.829 -0.016
C8 1.044 0.414 0.417
C9 2.372 0.382 0.848
C10 3.022 1.533 1.273
C11 2.331 2.735 1.266
Cl12 3.124 4.178 1.794
C13 1.007 2.799 0.841
C14 0.372 1.644 0.420
H15 -2.768 -3.680 -1.568
H16 -0.615 -3.087 -0.759
H17 -1.522 -0.136 -0.543
H18 1.044 -1.713 0.040
H19 2.905 -0.560 0.852
H20 4.049 1.503 1.605
H21 0.489 3.747 0.844
H22 -0.656 1.704 0.093

Forces:
O1 2.278 3.666 1.488
N2 -8.391 -1.157 -4.260
O3 4.291 -1.035 2.229
C4 6.151 -4.105 -1.795
C5 -2.579 -2.417 4.661
C6 -2.753 -0.873 -3.649
C7 5.842 -4.193 0.672
C8 -2.072 6.872 1.492
C9 -1.652 -6.548 -2.547
C10 3.647 9.580 3.798
C11 -6.353 -6.894 -3.566
Cl12 1.377 1.894 0.893
C13 6.228 1.337 1.217
C14 0.809 -1.397 0.858
H15 -0.570 3.316 1.235
H16 -1.674 2.074 -1.500
H17 -0.784 0.391 0.182
H18 -1.790 1.260 -0.426
H19 -0.836 0.300 0.159
H20 0.749 -0.757 -0.217
H21 -1.675 -0.887 -0.383
H22 -0.243 -0.428 -0.540

Work:
O1 0.125
N2 0.486
O3 0.558
C4 0.365
C5 0.751
C6 0.165
C7 0.296
C8 0.433
C9 0.087
C10 0.479
C11 0.933
Cl12 -0.065
C13 0.530
C14 0.096
H15 0.291
H16 0.169
H17 0.010
H18 0.057
H19 0.043
H20 0.054
H21 0.223
H22 0.006

Sum of the work: 6.092 eV. Energy above the relaxed shape: 6.658 eV